**Calculated bond dissociation enthalpy by substituent (gas phase, 298.15 K, from a machine-learned potential, ±0.5 kcal/mol)**

substituent,molecule,product,bond dissociation enthalpy (kcal/mol)
amino,NCOC(=O)c1cccc(Cc2ccccc2)c1,NCOC(=O)c1[c]c(Cc2ccccc2)ccc1 + [H],113.5
H,COC(=O)c1cccc(Cc2ccccc2)c1,COC(=O)c1[c]c(Cc2ccccc2)ccc1 + [H],113.7
hydroxy,O=C(OCO)c1cccc(Cc2ccccc2)c1,O=C(OCO)c1[c]c(Cc2ccccc2)ccc1 + [H],113.8
mercapto,O=C(OCS)c1cccc(Cc2ccccc2)c1,O=C(OCS)c1[c]c(Cc2ccccc2)ccc1 + [H],114.1
bromo,O=C(OCBr)c1cccc(Cc2ccccc2)c1,O=C(OCBr)c1[c]c(Cc2ccccc2)ccc1 + [H],114.2

substituent,molecule,product,bond dissociation enthalpy (kcal/mol)
4-pyridyl,N#CC(N)(CC1CC1)c1ccncc1,[C]#N + N[C](CC1CC1)c1ccncc1,100.0
4-aminophenyl,N#CC(N)(CC1CC1)c1ccc(N)cc1,[C]#N + N[C](CC1CC1)c1ccc(N)cc1,103.5
chloromethyl,N#CC(N)(CCl)CC1CC1,[C]#N + N[C](CCl)CC1CC1,107.7
2-hydroxyethyl,N#CC(N)(CCO)CC1CC1,[C]#N + N[C](CCO)CC1CC1,110.7
isopropyl,CC(C)C(N)(C#N)CC1CC1,CC(C)[C](N)CC1CC1 + [C]#N,112.8

substituent,molecule,product,bond dissociation enthalpy (kcal/mol)
chloro,OCC#CCl,[CH2]O + [C]#CCl,118.8
tert-butyl,CC(C)(C)C#CCO,[C]#CC(C)(C)C + [CH2]O,119.0
benzyl,OCC#CCc1ccccc1,[CH2]O + [C]#CCc1ccccc1,119.1
H,C#CCO,[C]#C + [CH2]O,119.4
cyanomethyl,N#CCC#CCO,[C]#CCC#N + [CH2]O,120.5